## Bond strengths (calculated, gas phase, 298.15 K, from a machine-learned potential, ±2 kJ/mol)

### CC(C)C1(F)NCCC1S(N)(=O)=O

bond,radicals formed,bond dissociation enthalpy (kJ/mol)
C-C,[CH3] + C[CH]C1(F)NCCC1S(N)(=O)=O,373
C-C,C[CH]C + NS(=O)(=O)C1CCN[C]1F,366
C-F,CC(C)[C]1NCCC1S(N)(=O)=O + [F],468
C-S,CC(C)C1(F)[CH]CCN1 + N[S](=O)=O,301
N-S,CC(C)C1(F)NCCC1[S](=O)=O + [NH2],327
C-H,[CH2]C(C)C1(F)NCCC1S(N)(=O)=O + [H],425
C-H,C[C](C)C1(F)NCCC1S(N)(=O)=O + [H],412
N-H,CC(C)C1(F)[N]CCC1S(N)(=O)=O + [H],422
C-H,CC(C)C1(F)N[CH]CC1S(N)(=O)=O + [H],387
C-H,CC(C)C1(F)NC[CH]C1S(N)(=O)=O + [H],408
C-H,CC(C)C1(F)NCC[C]1S(N)(=O)=O + [H],402
N-H,CC(C)C1(F)NCCC1S([NH])(=O)=O + [H],450

### N#Cc1ccc(-c2ccc(N)o2)cc1

bond,radicals formed,bond dissociation enthalpy (kJ/mol)
C-C,[C]#N + Nc1ccc(-c2cc[c]cc2)o1,565
C-C,N#Cc1cc[c]cc1 + Nc1cc[c]o1,544
C-N,N#Cc1ccc(-c2cc[c]o2)cc1 + [NH2],470
C-H,N#Cc1[c]cc(-c2ccc(N)o2)cc1 + [H],478
C-H,N#Cc1c[c]c(-c2ccc(N)o2)cc1 + [H],478
C-H,N#Cc1ccc(-c2[c]cc(N)o2)cc1 + [H],499
C-H,N#Cc1ccc(-c2c[c]c(N)o2)cc1 + [H],506
N-H,N#Cc1ccc(-c2ccc([NH])o2)cc1 + [H],322

### Cc1ccc(C(O)S)cc1

bond,radicals formed,bond dissociation enthalpy (kJ/mol)
C-C,[CH3] + OC(S)c1cc[c]cc1,433
C-C,Cc1cc[c]cc1 + O[CH]S,404
C-O,Cc1ccc([CH]S)cc1 + [OH],335
C-S,Cc1ccc([CH]O)cc1 + [SH],253
C-H,[CH2]c1ccc(C(O)S)cc1 + [H],373
C-H,Cc1[c]cc(C(O)S)cc1 + [H],471
C-H,Cc1c[c]c(C(O)S)cc1 + [H],472
C-H,Cc1ccc([C](O)S)cc1 + [H],343
O-H,Cc1ccc(C([O])S)cc1 + [H],431
S-H,Cc1ccc(C(O)[S])cc1 + [H],366

### CP(C)C(=CCF)C1CC1

bond,radicals formed,bond dissociation enthalpy (kJ/mol)
C-P,[CH3] + C[P]C(=CCF)C1CC1,292
C-P,C[P]C + FCC=[C]C1CC1,330
C-C,[CH]=C(C1CC1)P(C)C + [CH2]F,413
C-F,[CH2]C=C(C1CC1)P(C)C + [F],395
C-C,CP(C)[C]=CCF + [CH]1CC1,418
C-H,[CH2]P(C)C(=CCF)C1CC1 + [H],407
C-H,CP(C)C(=[C]CF)C1CC1 + [H],448
C-H,CP(C)C(=C[CH]F)C1CC1 + [H],343
C-H,CP(C)C(=CCF)[C]1CC1 + [H],398
C-H,CP(C)C(=CCF)C1[CH]C1 + [H],454

### CC(=O)NC1CCC(B(O)O)NC1

bond,radicals formed,bond dissociation enthalpy (kJ/mol)
C-C,[CH3] + O=[C]NC1CCC(B(O)O)NC1,369
C-N,C[C]=O + [NH]C1CCC(B(O)O)NC1,406
C-N,CC([NH])=O + OB(O)C1CC[CH]CN1,394
C-B,CC(=O)NC1CC[CH]NC1 + O[B]O,386
B-O,CC(=O)NC1CCC([B]O)NC1 + [OH],625
C-H,[CH2]C(=O)NC1CCC(B(O)O)NC1 + [H],412
N-H,CC(=O)[N]C1CCC(B(O)O)NC1 + [H],447
C-H,CC(=O)N[C]1CCC(B(O)O)NC1 + [H],403
C-H,CC(=O)NC1[CH]CC(B(O)O)NC1 + [H],417
C-H,CC(=O)NC1C[CH]C(B(O)O)NC1 + [H],413
C-H,CC(=O)NC1CC[C](B(O)O)NC1 + [H],334
O-H,CC(=O)NC1CCC(B([O])O)NC1 + [H],428
N-H,CC(=O)NC1CCC(B(O)O)[N]C1 + [H],394
C-H,CC(=O)NC1[CH]NC(B(O)O)CC1 + [H],381

### CS(=O)(=O)C1CCC(=O)C(c2ccccc2)C1

bond,radicals formed,bond dissociation enthalpy (kJ/mol)
C-S,[CH3] + O=C1CCC([S](=O)=O)CC1c1ccccc1,300
C-S,C[S](=O)=O + O=C1CC[CH]CC1c1ccccc1,299
C-C,CS(=O)(=O)C1C[CH]C(=O)CC1 + [c]1ccccc1,391
C-H,[CH2]S(=O)(=O)C1CCC(=O)C(c2ccccc2)C1 + [H],438
C-H,CS(=O)(=O)[C]1CCC(=O)C(c2ccccc2)C1 + [H],407
C-H,CS(=O)(=O)C1[CH]CC(=O)C(c2ccccc2)C1 + [H],406
C-H,CS(=O)(=O)C1C[CH]C(=O)C(c2ccccc2)C1 + [H],385
C-H,CS(=O)(=O)C1CCC(=O)[C](c2ccccc2)C1 + [H],350
C-H,CS(=O)(=O)C1CCC(=O)C(c2[c]cccc2)C1 + [H],468
C-H,CS(=O)(=O)C1CCC(=O)C(c2c[c]ccc2)C1 + [H],472
C-H,CS(=O)(=O)C1CCC(=O)C(c2cc[c]cc2)C1 + [H],473
C-H,CS(=O)(=O)C1[CH]C(c2ccccc2)C(=O)CC1 + [H],405

### CC(=O)NCC(=O)OC(=O)Cc1ccncc1

bond,radicals formed,bond dissociation enthalpy (kJ/mol)
C-C,[CH3] + O=[C]NCC(=O)OC(=O)Cc1ccncc1,380
C-N,C[C]=O + [NH]CC(=O)OC(=O)Cc1ccncc1,414
C-N,CC([NH])=O + [CH2]C(=O)OC(=O)Cc1ccncc1,388
C-C,[CH2]NC(C)=O + O=[C]OC(=O)Cc1ccncc1,359
C-O,CC(=O)NC[C]=O + [O]C(=O)Cc1ccncc1,389
C-O,CC(=O)NCC([O])=O + O=[C]Cc1ccncc1,390
C-C,CC(=O)NCC(=O)O[C]=O + [CH2]c1ccncc1,337
C-C,[CH2]C(=O)OC(=O)CNC(C)=O + [c]1ccncc1,413
C-H,[CH2]C(=O)NCC(=O)OC(=O)Cc1ccncc1 + [H],412
N-H,CC(=O)[N]CC(=O)OC(=O)Cc1ccncc1 + [H],459
C-H,CC(=O)N[CH]C(=O)OC(=O)Cc1ccncc1 + [H],352
C-H,CC(=O)NCC(=O)OC(=O)[CH]c1ccncc1 + [H],367
C-H,CC(=O)NCC(=O)OC(=O)Cc1[c]cncc1 + [H],472
C-H,CC(=O)NCC(=O)OC(=O)Cc1c[c]ncc1 + [H],447